# Isomers of C11H21Br2N2O5P, calculated (isolated molecules, 298.15 K, machine-learned potential, ±0.3 kcal/mol)

isomer,enthalpy above the lowest of these (kcal/mol)
CO[C@@H](O)C[C@@H]1[C@H](Br)O[C@@](Br)(/C=N/O)C[C@@]1(NO)P(C)C,0.0
CO[C@@H](O)C[C@H]1[C@@H](Br)O[C@](Br)(/C=N/O)C[C@]1(NO)P(C)C,4.0
CO[C@@H](O)C[C@H]1[C@@H](Br)O[C@@](Br)(/C=N\O)C[C@@]1(NO)P(C)C,1.5